# Conformers (computed, isolated molecules, atoms numbered as in the SMILES, hydrogens last, ±0.1 kcal/mol)

## COC(=O)C[C@H](C(=O)O)c1ccc(N)cc1

conformer: shape, ΔE (kcal/mol)
1: C1-O2-C3-O4 1°; O2-C3-C5-C6 171°; C3-C5-C6-C7 -63°; C5-C6-C7-O8 -28°; C6-C7-O9-H23 178°, 0.00
2: C1-O2-C3-O4 0°; O2-C3-C5-C6 -144°; C3-C5-C6-C7 -172°; C5-C6-C7-O8 -22°; C6-C7-O9-H23 177°, 0.70
3: C1-O2-C3-O4 0°; O2-C3-C5-C6 174°; C3-C5-C6-C7 -58°; C5-C6-C7-O8 150°; C6-C7-O9-H23 -178°, 1.86
4: C1-O2-C3-O4 0°; O2-C3-C5-C6 -147°; C3-C5-C6-C7 -169°; C5-C6-C7-O8 140°; C6-C7-O9-H23 -178°, 2.22
5: C1-O2-C3-O4 0°; O2-C3-C5-C6 -148°; C3-C5-C6-C7 -167°; C5-C6-C7-O8 -101°; C6-C7-O9-H23 -178°, 2.31

## CSCC(=O)O/N=C/C#N

1: C1-S2-C3-C4 -67°; S2-C3-C4-O5 98°; C3-C4-O6-N7 -6°; C4-O6-N7-C8 176°, 0.00
2: C1-S2-C3-C4 68°; S2-C3-C4-O5 -90°; C3-C4-O6-N7 -175°; C4-O6-N7-C8 178°, 0.00
3: C1-S2-C3-C4 -67°; S2-C3-C4-O5 4°; C3-C4-O6-N7 -178°; C4-O6-N7-C8 -179°, 1.42
4: C1-S2-C3-C4 -68°; S2-C3-C4-O5 4°; C3-C4-O6-N7 2°; C4-O6-N7-C8 180°, 1.51

## CSCC(=O)O/N=C\C#N

1: C1-S2-C3-C4 70°; S2-C3-C4-O5 -89°; C3-C4-O6-N7 -174°; C4-O6-N7-C8 -180°, 0.00
2: C1-S2-C3-C4 -87°; S2-C3-C4-O5 -103°; C3-C4-O6-N7 -179°; C4-O6-N7-C8 176°, 0.48
3: C1-S2-C3-C4 66°; S2-C3-C4-O5 -100°; C3-C4-O6-N7 6°; C4-O6-N7-C8 -174°, 0.93
4: C1-S2-C3-C4 -69°; S2-C3-C4-O5 12°; C3-C4-O6-N7 -178°; C4-O6-N7-C8 -180°, 1.20

## CC(=O)c1cncc(-c2ccccc2)c1

1: C1-C2-C4-C5 0°; C7-C8-C9-C10 142°, 0.00
2: C1-C2-C4-C5 -176°; C7-C8-C9-C10 -140°, 0.83